## Enthalpies of homolysis, calculated (gas phase, 298.15 K, ±0.02 eV)

### COC1CC(=O)N(Cl)C1

| bond | radicals formed | enthalpy of homolysis (eV) |
| --- | --- | --- |
| Cl-N | COC1C[N]C(=O)C1 + chlorine atom ([Cl]) | 2.750 |
| C-O | methyl radical ([CH3]) + [O]C1CC(=O)N(Cl)C1 | 3.686 |
| C-O | methoxy radical (C[O]) + O=C1C[CH]CN1Cl | 3.691 |
| C-H | COC1[CH]N(Cl)C(=O)C1 + hydrogen atom ([H]) | 4.082 |
| C-H | CO[C]1CC(=O)N(Cl)C1 + hydrogen atom ([H]) | 4.139 |
| C-H | [CH2]OC1CC(=O)N(Cl)C1 + hydrogen atom ([H]) | 4.179 |
| C-H | COC1[CH]C(=O)N(Cl)C1 + hydrogen atom ([H]) | 4.202 |

### COC1CC(=O)N(F)C1

| bond | radicals formed | enthalpy of homolysis (eV) |
| --- | --- | --- |
| F-N | COC1C[N]C(=O)C1 + fluorine atom ([F]) | 3.021 |
| C-O | methoxy radical (C[O]) + O=C1C[CH]CN1F | 3.697 |
| C-O | methyl radical ([CH3]) + [O]C1CC(=O)N(F)C1 | 3.699 |
| C-H | COC1[CH]N(F)C(=O)C1 + hydrogen atom ([H]) | 4.142 |
| C-H | CO[C]1CC(=O)N(F)C1 + hydrogen atom ([H]) | 4.161 |
| C-H | COC1[CH]C(=O)N(F)C1 + hydrogen atom ([H]) | 4.187 |
| C-H | [CH2]OC1CC(=O)N(F)C1 + hydrogen atom ([H]) | 4.202 |

### COC1CC(=O)N(N(C)C)C1

| bond | radicals formed | enthalpy of homolysis (eV) |
| --- | --- | --- |
| C-N | C[N]N1CC(OC)CC1=O + methyl radical ([CH3]) | 2.913 |
| N-N | COC1C[N]C(=O)C1 + C[N]C | 3.014 |
| C-O | methyl radical ([CH3]) + CN(C)N1CC([O])CC1=O | 3.651 |
| C-O | methoxy radical (C[O]) + CN(C)N1C[CH]CC1=O | 3.671 |
| C-H | COC1[CH]N(N(C)C)C(=O)C1 + hydrogen atom ([H]) | 4.004 |
| C-H | CO[C]1CC(=O)N(N(C)C)C1 + hydrogen atom ([H]) | 4.118 |
| C-H | [CH2]N(C)N1CC(OC)CC1=O + hydrogen atom ([H]) | 4.154 |
| C-H | [CH2]OC1CC(=O)N(N(C)C)C1 + hydrogen atom ([H]) | 4.161 |
| C-H | COC1[CH]C(=O)N(N(C)C)C1 + hydrogen atom ([H]) | 4.197 |

### COC1CC(=O)N(N)C1

| bond | radicals formed | enthalpy of homolysis (eV) |
| --- | --- | --- |
| N-N | COC1C[N]C(=O)C1 + amino radical ([NH2]) | 3.279 |
| N-H | COC1CC(=O)N([NH])C1 + hydrogen atom ([H]) | 3.563 |
| C-O | methyl radical ([CH3]) + NN1CC([O])CC1=O | 3.659 |
| C-O | methoxy radical (C[O]) + NN1C[CH]CC1=O | 3.676 |
| C-H | COC1[CH]N(N)C(=O)C1 + hydrogen atom ([H]) | 4.040 |
| C-H | CO[C]1CC(=O)N(N)C1 + hydrogen atom ([H]) | 4.132 |
| C-H | [CH2]OC1CC(=O)N(N)C1 + hydrogen atom ([H]) | 4.157 |
| C-H | COC1[CH]C(=O)N(N)C1 + hydrogen atom ([H]) | 4.186 |

### COC1CC(=O)N(NC(C)=O)C1

| bond | radicals formed | enthalpy of homolysis (eV) |
| --- | --- | --- |
| C-N | COC1CC(=O)N([NH])C1 + acetyl radical (C[C]=O) | 3.255 |
| N-N | COC1C[N]C(=O)C1 + CC([NH])=O | 3.559 |
| C-O | methyl radical ([CH3]) + CC(=O)NN1CC([O])CC1=O | 3.664 |
| C-O | methoxy radical (C[O]) + CC(=O)NN1C[CH]CC1=O | 3.695 |
| C-C | COC1CC(=O)N(N[C]=O)C1 + methyl radical ([CH3]) | 3.916 |
| N-H | COC1CC(=O)N([N]C(C)=O)C1 + hydrogen atom ([H]) | 3.941 |
| C-H | COC1[CH]N(NC(C)=O)C(=O)C1 + hydrogen atom ([H]) | 4.124 |
| C-H | CO[C]1CC(=O)N(NC(C)=O)C1 + hydrogen atom ([H]) | 4.151 |
| C-H | [CH2]OC1CC(=O)N(NC(C)=O)C1 + hydrogen atom ([H]) | 4.155 |
| C-H | COC1[CH]C(=O)N(NC(C)=O)C1 + hydrogen atom ([H]) | 4.218 |
| C-H | [CH2]C(=O)NN1CC(OC)CC1=O + hydrogen atom ([H]) | 4.282 |

### COC1CC(=O)N(O)C1

| bond | radicals formed | enthalpy of homolysis (eV) |
| --- | --- | --- |
| N-O | COC1C[N]C(=O)C1 + hydroxyl radical ([OH]) | 2.998 |
| O-H | COC1CC(=O)N([O])C1 + hydrogen atom ([H]) | 3.456 |
| C-O | methoxy radical (C[O]) + O=C1C[CH]CN1O | 3.686 |
| C-O | methyl radical ([CH3]) + [O]C1CC(=O)N(O)C1 | 3.690 |
| C-H | COC1[CH]N(O)C(=O)C1 + hydrogen atom ([H]) | 4.019 |
| C-H | CO[C]1CC(=O)N(O)C1 + hydrogen atom ([H]) | 4.138 |
| C-H | COC1[CH]C(=O)N(O)C1 + hydrogen atom ([H]) | 4.163 |
| C-H | [CH2]OC1CC(=O)N(O)C1 + hydrogen atom ([H]) | 4.176 |